Calculated reaction enthalpies from bond strengths (gas phase, 298.15 K, bond dissociation enthalpies in kJ/mol, machine-learned potential, ±1.8 kJ/mol):

C=COC[N+](=O)[O-] + [H][H] (hydrogen) -> C=COC (methyl vinyl ether) + O=[NH+][O-]
Broken: C-N in C=COC[N+](=O)[O-] 242, H-H in [H][H] (hydrogen) 435
Formed: C-H in C=COC (methyl vinyl ether) 412, N-H in O=[NH+][O-] 294
ΔH = 677 - 706 = -29 kJ/mol